Proton affinities, calculated (gas phase, 298.15 K, from a machine-learned potential, ±0.5 kcal/mol)

CS(=O)(=O)C=CCS

| ion formed | atom | proton affinity (kcal/mol) |
| --- | --- | --- |
| CS(=O)(=[OH+])C=CCS | O | 195.8 |
| CS(=O)(=O)C=CC[SH2+] | S | 195.5 |

CS(=O)(=O)CC=CC#N

| ion formed | atom | proton affinity (kcal/mol) |
| --- | --- | --- |
| CS(=O)(=[OH+])CC=CC#N | O | 190.3 |
| CS(=O)(=O)CC=CC#[NH+] | N | 188.5 |

CS(=O)(=O)CC=CCN

| ion formed | atom | proton affinity (kcal/mol) |
| --- | --- | --- |
| CS(=O)(=O)CC=CC[NH3+] | N | 229.1 |

CS(=O)(=O)CC=CCO

| ion formed | atom | proton affinity (kcal/mol) |
| --- | --- | --- |
| CS(=O)(=O)CC=CC[OH2+] | O | 206.9 |
| CS(=O)(=[OH+])CC=CCO | O | 206.3 |

CS(=O)(=O)CC=CF

| ion formed | atom | proton affinity (kcal/mol) |
| --- | --- | --- |
| CS(=O)(=[OH+])CC=CF | O | 192.6 |

CS(=O)(=O)CC=CN

| ion formed | atom | proton affinity (kcal/mol) |
| --- | --- | --- |
| CS(=O)(=O)CC=C[NH3+] | N | 213.6 |

CS(=O)(=O)CC=CO

| ion formed | atom | proton affinity (kcal/mol) |
| --- | --- | --- |
| CS(=O)(=[OH+])CC=CO | O | 199.4 |

CS(=O)(=O)CC=CS

| ion formed | atom | proton affinity (kcal/mol) |
| --- | --- | --- |
| CS(=O)(=[OH+])CC=CS | O | 198.2 |